**Effects of one substituent, computed (gas phase, 298.15 K, ±0.6 kcal/mol)**

Bond dissociation enthalpy:

substituent: molecule, product, bond dissociation enthalpy (kcal/mol)
methylsulfonyl: CS(=O)(=O)COc1cccc([N+](=O)[O-])c1, CS(=O)(=O)COc1[c]ccc([N+](=O)[O-])c1 + [H], 113.5
methoxycarbonyl: COC(=O)COc1cccc([N+](=O)[O-])c1, COC(=O)COc1[c]ccc([N+](=O)[O-])c1 + [H], 113.7
fluoro: O=[N+]([O-])c1cccc(OCF)c1, O=[N+]([O-])c1cc[c]c(OCF)c1 + [H], 114.2
methyl: CCOc1cccc([N+](=O)[O-])c1, CCOc1[c]ccc([N+](=O)[O-])c1 + [H], 113.8
acetoxy: CC(=O)OCOc1cccc([N+](=O)[O-])c1, CC(=O)OCOc1[c]ccc([N+](=O)[O-])c1 + [H], 114.2
acetamido: CC(=O)NCOc1cccc([N+](=O)[O-])c1, CC(=O)NCOc1[c]ccc([N+](=O)[O-])c1 + [H], 114.3
vinyl: C=CCOc1cccc([N+](=O)[O-])c1, C=CCOc1[c]ccc([N+](=O)[O-])c1 + [H], 113.7
aminomethyl: NCCOc1cccc([N+](=O)[O-])c1, NCCOc1[c]ccc([N+](=O)[O-])c1 + [H], 113.7
trifluoromethyl: O=[N+]([O-])c1cccc(OCC(F)(F)F)c1, O=[N+]([O-])c1cc[c]c(OCC(F)(F)F)c1 + [H], 114.0
bromo: O=[N+]([O-])c1cccc(OCBr)c1, O=[N+]([O-])c1cc[c]c(OCBr)c1 + [H], 113.7
H: COc1cccc([N+](=O)[O-])c1, COc1[c]ccc([N+](=O)[O-])c1 + [H], 113.8
methylthio: CSCOc1cccc([N+](=O)[O-])c1, CSCOc1[c]ccc([N+](=O)[O-])c1 + [H], 112.7
carboxy: O=C(O)COc1cccc([N+](=O)[O-])c1, O=C(O)COc1[c]ccc([N+](=O)[O-])c1 + [H], 113.6
dimethylamino: CN(C)COc1cccc([N+](=O)[O-])c1, CN(C)COc1[c]ccc([N+](=O)[O-])c1 + [H], 113.3
tert-butyl: CC(C)(C)COc1cccc([N+](=O)[O-])c1, CC(C)(C)COc1[c]ccc([N+](=O)[O-])c1 + [H], 113.8
nitro: O=[N+]([O-])COc1cccc([N+](=O)[O-])c1, O=[N+]([O-])COc1[c]ccc([N+](=O)[O-])c1 + [H], 113.4
cyano: N#CCOc1cccc([N+](=O)[O-])c1, N#CCOc1[c]ccc([N+](=O)[O-])c1 + [H], 113.4
cyclopropyl: O=[N+]([O-])c1cccc(OCC2CC2)c1, O=[N+]([O-])c1cc[c]c(OCC2CC2)c1 + [H], 113.7
amino: NCOc1cccc([N+](=O)[O-])c1, NCOc1[c]ccc([N+](=O)[O-])c1 + [H], 112.9
ethyl: CCCOc1cccc([N+](=O)[O-])c1, CCCOc1[c]ccc([N+](=O)[O-])c1 + [H], 113.8

substituent: molecule, product, bond dissociation enthalpy (kcal/mol)
ethynyl: C#CC(C=C)NC(=O)c1ccccc1, C#CC([NH])C=C + O=[C]c1ccccc1, 96.9
bromo: C=CC(Br)NC(=O)c1ccccc1, C=CC([NH])Br + O=[C]c1ccccc1, 95.7
phenyl: C=CC(NC(=O)c1ccccc1)c1ccccc1, C=CC([NH])c1ccccc1 + O=[C]c1ccccc1, 96.6
dimethylamino: C=CC(NC(=O)c1ccccc1)N(C)C, C=CC([NH])N(C)C + O=[C]c1ccccc1, 98.2
chloro: C=CC(Cl)NC(=O)c1ccccc1, C=CC([NH])Cl + O=[C]c1ccccc1, 96.3
amino: C=CC(N)NC(=O)c1ccccc1, C=CC([NH])N + O=[C]c1ccccc1, 97.8
mercapto: C=CC(S)NC(=O)c1ccccc1, C=CC([NH])S + O=[C]c1ccccc1, 95.1
methoxycarbonyl: C=CC(NC(=O)c1ccccc1)C(=O)OC, C=CC([NH])C(=O)OC + O=[C]c1ccccc1, 97.7
acetyl: C=CC(NC(=O)c1ccccc1)C(C)=O, C=CC([NH])C(C)=O + O=[C]c1ccccc1, 96.6
acetamido: C=CC(NC(C)=O)NC(=O)c1ccccc1, C=CC([NH])NC(C)=O + O=[C]c1ccccc1, 97.4
ethyl: C=CC(CC)NC(=O)c1ccccc1, C=CC([NH])CC + O=[C]c1ccccc1, 96.6
nitro: C=CC(NC(=O)c1ccccc1)[N+](=O)[O-], C=CC([NH])[N+](=O)[O-] + O=[C]c1ccccc1, 97.1
methoxy: C=CC(NC(=O)c1ccccc1)OC, C=CC([NH])OC + O=[C]c1ccccc1, 97.6
trifluoromethyl: C=CC(NC(=O)c1ccccc1)C(F)(F)F, C=CC([NH])C(F)(F)F + O=[C]c1ccccc1, 97.4
methyl: C=CC(C)NC(=O)c1ccccc1, C=CC(C)[NH] + O=[C]c1ccccc1, 96.7
hydroxymethyl: C=CC(CO)NC(=O)c1ccccc1, C=CC([NH])CO + O=[C]c1ccccc1, 97.0
isopropyl: C=CC(NC(=O)c1ccccc1)C(C)C, C=CC([NH])C(C)C + O=[C]c1ccccc1, 96.8
methylsulfonyl: C=CC(NC(=O)c1ccccc1)S(C)(=O)=O, C=CC([NH])S(C)(=O)=O + O=[C]c1ccccc1, 96.4
H: C=CCNC(=O)c1ccccc1, C=CC[NH] + O=[C]c1ccccc1, 96.4
acetoxy: C=CC(NC(=O)c1ccccc1)OC(C)=O, C=CC([NH])OC(C)=O + O=[C]c1ccccc1, 97.3

Hydrogenation of the C=C bond with [H][H]:

substituent: molecule, product, reaction enthalpy (kcal/mol)
amino: CS(=O)(=O)C1=CC1N, CS(=O)(=O)C1CC1N, -58.2
H: CS(=O)(=O)C1=CC1, CS(=O)(=O)C1CC1, -61.2
acetyl: CC(=O)C1C=C1S(C)(=O)=O, CC(=O)C1CC1S(C)(=O)=O, -60.4
isopropyl: CC(C)C1C=C1S(C)(=O)=O, CC(C)C1CC1S(C)(=O)=O, -60.2
ethynyl: C#CC1C=C1S(C)(=O)=O, C#CC1CC1S(C)(=O)=O, -60.2
cyclopropyl: CS(=O)(=O)C1=CC1C1CC1, CS(=O)(=O)C1CC1C1CC1, -60.0
phenyl: CS(=O)(=O)C1=CC1c1ccccc1, CS(=O)(=O)C1CC1c1ccccc1, -58.4
formyl: CS(=O)(=O)C1=CC1C=O, CS(=O)(=O)C1CC1C=O, -60.1